# Calculated heats of reaction (isolated molecules, 298.15 K, machine-learned potential, ±0.5 kcal/mol)

reaction	ΔH (kcal/mol)
NC(=O)C=C[N+](=O)[O-] + 1,3-butadiene (C=CC=C) ⇌ NC(=O)C1CC=CCC1[N+](=O)[O-]	-44.9
NC(=O)C=C[N+](=O)[O-] + hydrogen ([H][H]) ⇌ NC(=O)CC[N+](=O)[O-]	-33.0
NC(=O)C=C[N+](=O)[O-] + hydrogen bromide (Br) ⇌ NC(=O)CC(Br)[N+](=O)[O-]	-14.7
NC(=O)C=C[N+](=O)[O-] + hydrogen chloride (Cl) ⇌ NC(=O)CC(Cl)[N+](=O)[O-]	-13.0
NC=CC(=O)O + hydrogen ([H][H]) ⇌ NCCC(=O)O	-15.8
NC=CC(=O)O + hydrogen bromide (Br) ⇌ NC(Br)CC(=O)O	-8.0
NC=CC(=O)O + 1,3-butadiene (C=CC=C) ⇌ NC1CC=CCC1C(=O)O	-27.8
NC=CC(=O)O + bromine (BrBr) ⇌ NC(Br)C(Br)C(=O)O	-13.3
NC=CC(F)(F)F + hydrogen chloride (Cl) ⇌ NCC(Cl)C(F)(F)F	-6.2
NC=CC(F)(F)F + water (O) ⇌ NCC(O)C(F)(F)F	-5.9
NC=CC(F)(F)F + hydrogen ([H][H]) ⇌ NCCC(F)(F)F	-24.3